Calculated bonds broken and formed (isolated molecules, 298.15 K, bond dissociation enthalpies in kcal/mol, machine-learned potential, ±0.6 kcal/mol):

COc1ccnc(OC(C)=O)n1 + Cl (hydrogen chloride) -> CCl (chloromethane) + CC(=O)Oc1nccc(O)n1: ΔH -3.3 kcal/mol
  broken: C-O in COc1ccnc(OC(C)=O)n1 81.0, Cl-H in Cl (hydrogen chloride) 103.0
  formed: C-Cl in CCl (chloromethane) 83.6, O-H in CC(=O)Oc1nccc(O)n1 103.7

CCc1cc(O)no1 + Cl (hydrogen chloride) -> CCl (chloromethane) + Cc1cc(O)no1: ΔH 7.0 kcal/mol
  broken: C-C in CCc1cc(O)no1 78.0, Cl-H in Cl (hydrogen chloride) 103.0
  formed: C-Cl in CCl (chloromethane) 83.6, C-H in Cc1cc(O)no1 90.4

CC(C)(C)C1CCN(C2CC2)C(=O)C1 + ClCl (chlorine) -> ClC1CC1 (chlorocyclopropane) + CC(C)(C)C1CCN(Cl)C(=O)C1: ΔH 3.7 kcal/mol
  broken: C-N in CC(C)(C)C1CCN(C2CC2)C(=O)C1 100.8, Cl-Cl in ClCl (chlorine) 57.8
  formed: C-Cl in ClC1CC1 (chlorocyclopropane) 91.7, N-Cl in CC(C)(C)C1CCN(Cl)C(=O)C1 63.2